Calculated reaction thermochemistry (isolated molecules, 298.15 K, ±0.4 to 1.2 kcal/mol)

{"reaction": "NC(Cl)OCCl + hydrogen chloride (Cl) → NCOCCl + chlorine (ClCl)", "type": "reverse of the chlorination of a saturated carbon", "delta_h_kcal_per_mol": 32.9}
{"reaction": "NCOCO + hydrogen chloride (Cl) → NCOCCl + water (O)", "type": "reverse of the exchange of chlorine for hydroxyl", "delta_h_kcal_per_mol": -1.5}
{"reaction": "NCOC(Cl)Cl + hydrogen chloride (Cl) → NCOCCl + chlorine (ClCl)", "type": "reverse of the chlorination of a saturated carbon", "delta_h_kcal_per_mol": 28.4}
{"reaction": "ClC[SiH2]Cl + hydrogen chloride (Cl) → C[SiH2]Cl + chlorine (ClCl)", "type": "reverse of the chlorination of a saturated carbon", "delta_h_kcal_per_mol": 23.5}
{"reaction": "N#CC1(Br)CCCC1c1ccco1 → N#CC1=CCCC1c1ccco1 + hydrogen bromide (Br)", "type": "reverse of the addition of hydrogen bromide to the C=C bond", "delta_h_kcal_per_mol": 9.7}
{"reaction": "N#CC1=CCC(Cl)C1c1ccco1 + hydrogen chloride (Cl) → N#CC1=CCCC1c1ccco1 + chlorine (ClCl)", "type": "reverse of the chlorination of a saturated carbon", "delta_h_kcal_per_mol": 29.4}
{"reaction": "N#CC1=CC(Cl)CC1c1ccco1 + hydrogen chloride (Cl) → N#CC1=CCCC1c1ccco1 + chlorine (ClCl)", "type": "reverse of the chlorination of a saturated carbon", "delta_h_kcal_per_mol": 29.5}
{"reaction": "N#CC1C(Br)CCC1c1ccco1 → N#CC1=CCCC1c1ccco1 + hydrogen bromide (Br)", "type": "reverse of the addition of hydrogen bromide to the C=C bond", "delta_h_kcal_per_mol": 12.8}
{"reaction": "NCC1(OCc2ccc(O)cc2)c2ccc(S)cc2SCC1Cl + hydrogen chloride (Cl) → NCC1(OCc2ccc(O)cc2)CCSc2cc(S)ccc21 + chlorine (ClCl)", "type": "reverse of the chlorination of a saturated carbon", "delta_h_kcal_per_mol": 28.3}
{"reaction": "COC1(CN)CCSc2cc(S)ccc21 + Cc1ccc(O)cc1 → NCC1(OCc2ccc(O)cc2)CCSc2cc(S)ccc21 + methane (C)", "type": "reverse of the exchange of groups with methane", "delta_h_kcal_per_mol": -5.5}
{"reaction": "NCC1(OCc2ccc(O)cc2)CCSc2cc(S)c([N+](=O)[O-])cc21 + water (O) → NCC1(OCc2ccc(O)cc2)CCSc2cc(S)ccc21 + nitric acid (O[N+](=O)[O-])", "type": "reverse of the nitration of the aromatic ring with nitric acid", "delta_h_kcal_per_mol": 31.2}
{"reaction": "NCC1(OCc2ccc(O)cc2)CCSc2cc(S)cc([N+](=O)[O-])c21 + water (O) → NCC1(OCc2ccc(O)cc2)CCSc2cc(S)ccc21 + nitric acid (O[N+](=O)[O-])", "type": "reverse of the nitration of the aromatic ring with nitric acid", "delta_h_kcal_per_mol": 23.2}
{"reaction": "CN=C(C=C(O)CO)C[SiH3] + water (O) → O=C(C=C(O)CO)C[SiH3] + methylamine (CN)", "type": "reverse of the imine formation with methylamine", "delta_h_kcal_per_mol": 1.2}
{"reaction": "N#CC(O)(C=C(O)CO)C[SiH3] → O=C(C=C(O)CO)C[SiH3] + hydrogen cyanide (C#N)", "type": "reverse of the addition of hydrogen cyanide to the carbonyl group", "delta_h_kcal_per_mol": -3.5}
{"reaction": "O=C(C=C(O)C(O)Cl)C[SiH3] + hydrogen chloride (Cl) → O=C(C=C(O)CO)C[SiH3] + chlorine (ClCl)", "type": "reverse of the chlorination of a saturated carbon", "delta_h_kcal_per_mol": 31.5}
{"reaction": "O=C(C=C(O)CO)C([SiH3])Cl + hydrogen chloride (Cl) → O=C(C=C(O)CO)C[SiH3] + chlorine (ClCl)", "type": "reverse of the chlorination of a saturated carbon", "delta_h_kcal_per_mol": 24.2}
{"reaction": "CSc1c([N+](=O)[O-])ccc2cc(Cl)[nH]c12 + water (O) → CSc1cccc2cc(Cl)[nH]c12 + nitric acid (O[N+](=O)[O-])", "type": "reverse of the nitration of the aromatic ring with nitric acid", "delta_h_kcal_per_mol": 27.2}
{"reaction": "CSc1cccc2c(Cl)c(Cl)[nH]c12 + hydrogen chloride (Cl) → CSc1cccc2cc(Cl)[nH]c12 + chlorine (ClCl)", "type": "reverse of the chlorination of the aromatic ring", "delta_h_kcal_per_mol": 26.6}
{"reaction": "CSc1ccc([N+](=O)[O-])c2cc(Cl)[nH]c12 + water (O) → CSc1cccc2cc(Cl)[nH]c12 + nitric acid (O[N+](=O)[O-])", "type": "reverse of the nitration of the aromatic ring with nitric acid", "delta_h_kcal_per_mol": 30.4}
{"reaction": "ClCSc1cccc2cc(Cl)[nH]c12 + hydrogen chloride (Cl) → CSc1cccc2cc(Cl)[nH]c12 + chlorine (ClCl)", "type": "reverse of the chlorination of a saturated carbon", "delta_h_kcal_per_mol": 27.8}
{"reaction": "CC(Cl)c1cccc(O)n1 → C=Cc1cccc(O)n1 + hydrogen chloride (Cl)", "type": "reverse of the addition of hydrogen chloride to the C=C bond", "delta_h_kcal_per_mol": 13.7}
{"reaction": "CC(Br)c1cccc(O)n1 → C=Cc1cccc(O)n1 + hydrogen bromide (Br)", "type": "reverse of the addition of hydrogen bromide to the C=C bond", "delta_h_kcal_per_mol": 15.8}
{"reaction": "Oc1cccc(CCBr)n1 → C=Cc1cccc(O)n1 + hydrogen bromide (Br)", "type": "reverse of the addition of hydrogen bromide to the C=C bond", "delta_h_kcal_per_mol": 15.3}
{"reaction": "Oc1cccc(CCCl)n1 → C=Cc1cccc(O)n1 + hydrogen chloride (Cl)", "type": "reverse of the addition of hydrogen chloride to the C=C bond", "delta_h_kcal_per_mol": 13.0}
{"reaction": "CCN=O + Cc1ccc(N)cc1 → CC(N=O)c1ccc(N)cc1 + methane (C)", "type": "reverse of the exchange of groups with methane", "delta_h_kcal_per_mol": -4.7}
{"reaction": "CC(Cl)(N=O)c1ccc(N)cc1 + hydrogen chloride (Cl) → CC(N=O)c1ccc(N)cc1 + chlorine (ClCl)", "type": "reverse of the chlorination of a saturated carbon", "delta_h_kcal_per_mol": 29.3}
{"reaction": "CC(N=O)c1ccc(N)c(Cl)c1 + hydrogen chloride (Cl) → CC(N=O)c1ccc(N)cc1 + chlorine (ClCl)", "type": "reverse of the chlorination of the aromatic ring", "delta_h_kcal_per_mol": 30.4}
{"reaction": "Nc1ccc(C(CCl)N=O)cc1 + hydrogen chloride (Cl) → CC(N=O)c1ccc(N)cc1 + chlorine (ClCl)", "type": "reverse of the chlorination of a saturated carbon", "delta_h_kcal_per_mol": 27.1}
{"reaction": "Oc1cncc(Cc2ccccc2Cl)c1 + hydrogen chloride (Cl) → Oc1cncc(Cc2ccccc2)c1 + chlorine (ClCl)", "type": "reverse of the chlorination of the aromatic ring", "delta_h_kcal_per_mol": 29.7}
{"reaction": "Oc1cncc(C(Cl)c2ccccc2)c1 + hydrogen chloride (Cl) → Oc1cncc(Cc2ccccc2)c1 + chlorine (ClCl)", "type": "reverse of the chlorination of a saturated carbon", "delta_h_kcal_per_mol": 27.4}
{"reaction": "O=[N+]([O-])c1ccccc1Cc1cncc(O)c1 + water (O) → Oc1cncc(Cc2ccccc2)c1 + nitric acid (O[N+](=O)[O-])", "type": "reverse of the nitration of the aromatic ring with nitric acid", "delta_h_kcal_per_mol": 28.2}
{"reaction": "Oc1cnc(Cl)c(Cc2ccccc2)c1 + hydrogen chloride (Cl) → Oc1cncc(Cc2ccccc2)c1 + chlorine (ClCl)", "type": "reverse of the chlorination of the aromatic ring", "delta_h_kcal_per_mol": 31.0}
{"reaction": "O=C1NC(Cl)C1F + hydrogen chloride (Cl) → O=C1NCC1F + chlorine (ClCl)", "type": "reverse of the chlorination of a saturated carbon", "delta_h_kcal_per_mol": 30.0}
{"reaction": "O=C1NCC1(F)Cl + hydrogen chloride (Cl) → O=C1NCC1F + chlorine (ClCl)", "type": "reverse of the chlorination of a saturated carbon", "delta_h_kcal_per_mol": 29.3}
{"reaction": "O=NC(c1ccco1)C(Cl)Cl + hydrogen chloride (Cl) → O=NC(CCl)c1ccco1 + chlorine (ClCl)", "type": "reverse of the chlorination of a saturated carbon", "delta_h_kcal_per_mol": 25.5}
{"reaction": "O=NC(CCl)c1cc(Cl)co1 + hydrogen chloride (Cl) → O=NC(CCl)c1ccco1 + chlorine (ClCl)", "type": "reverse of the chlorination of the aromatic ring", "delta_h_kcal_per_mol": 25.4}
{"reaction": "O=NC(CCl)c1occc1[N+](=O)[O-] + water (O) → O=NC(CCl)c1ccco1 + nitric acid (O[N+](=O)[O-])", "type": "reverse of the nitration of the aromatic ring with nitric acid", "delta_h_kcal_per_mol": 26.1}
{"reaction": "chloroethane (CCCl) + O=NCc1ccco1 → O=NC(CCl)c1ccco1 + methane (C)", "type": "reverse of the exchange of groups with methane", "delta_h_kcal_per_mol": -3.0}
{"reaction": "OC(O)CCl + hydrogen bromide (Br) → OC(O)CBr + hydrogen chloride (Cl)", "type": "reverse of the exchange of bromine for chlorine", "delta_h_kcal_per_mol": -2.3}
{"reaction": "C=C(O)O + hydrogen bromide (Br) → OC(O)CBr", "type": "reverse of the loss of hydrogen bromide", "delta_h_kcal_per_mol": -13.3}
{"reaction": "bromomethane (CBr) + CC(O)O → OC(O)CBr + methane (C)", "type": "reverse of the exchange of groups with methane", "delta_h_kcal_per_mol": -3.0}
{"reaction": "NCC(O)O + hydrogen bromide (Br) → OC(O)CBr + ammonia (N)", "type": "reverse of the exchange of bromine for amino", "delta_h_kcal_per_mol": -1.6}